## Calculated conformers of CCOc1ccncc1C(=O)Nc1nncc(C(F)(F)F)c1O (gas phase, atoms numbered as in the SMILES, hydrogens last, machine-learned potential, ±0.004 eV)

| conformer | shape | energy above the lowest (eV) |
| --- | --- | --- |
| 1 | C1-C2-O3-C4 -180°; C2-O3-C4-C5 2°; C8-C9-C10-O11 -4°; C9-C10-N12-C13 173°; C10-N12-C13-N14 -161°; hydrogen bond O23-H···O11 1.56 Å | 0.000 |
| 2 | C1-C2-O3-C4 77°; C2-O3-C4-C5 7°; C8-C9-C10-O11 -6°; C9-C10-N12-C13 174°; C10-N12-C13-N14 -164°; hydrogen bond O23-H···O11 1.55 Å | 0.062 |